# Geometry and vibrations (calculated, isolated molecules, Å, at the energy minimum)

## CC(=O)c1ccc2cccc(C#N)c2c1, C13H9NO

Frequencies (harmonic, cm-1): 47, 73, 104, 125, 170, 181, 189, 240, 318, 348, 378, 433, 454, 471, 486, 508, 572, 580, 596, 603, 675, 682, 709, 765, 808, 859, 869, 889, 919, 938, 968, 996, 1006, 1046, 1048, 1079, 1106, 1160, 1187, 1228, 1247, 1297, 1300, 1358, 1392, 1406, 1420, 1477, 1479, 1488, 1490, 1542, 1626, 1636, 1672, 1745, 2276, 3049, 3120, 3168, 3183, 3185, 3196, 3203, 3216, 3216
Zero-point energy: 4.972 eV
Entropy at 298.15 K (vibrations below 60 cm^-1 counted as 60): 459.0 J/(mol K)
Rotational constants (GHz): 1.005, 0.464, 0.318

24
CC(=O)c1ccc2cccc(C#N)c2c1
C 0.5567 -0.8021 -3.0747
H -2.8153 -0.1769 3.7920
C -1.0416 0.4438 2.8123
C -1.4951 -1.5249 -1.9876
C -0.2408 -0.8317 -1.9524
H -2.2244 -1.3327 2.5765
C -2.3638 -0.2776 2.8109
C 1.7890 -0.1224 -3.0448
C -0.2203 0.4423 1.5611
H -1.5860 -0.7194 0.3900
H 3.1473 1.0363 -1.8763
C -0.6400 -0.1960 0.4182
C 2.2008 0.5134 -1.9009
C 1.8099 1.1507 0.4597
H 1.3222 1.6134 2.4910
C 1.4014 0.4997 -0.7331
H -3.0283 0.1413 2.0554
C 1.0228 1.1232 1.5762
N -2.5129 -2.0785 -1.9910
H 2.7590 1.6699 0.4686
O -0.6369 1.0185 3.8026
C 0.1596 -0.1817 -0.7491
H 0.2296 -1.3022 -3.9744
H 2.4071 -0.1065 -3.9304

## CC(=O)c1ccc2cccc(C(C)=O)c2c1, C14H12O2

Frequencies (harmonic, cm-1): 38, 46, 70, 118, 127, 171, 177, 190, 234, 244, 318, 326, 371, 398, 458, 471, 473, 500, 547, 579, 596, 600, 617, 677, 690, 702, 765, 808, 844, 857, 879, 933, 937, 958, 972, 993, 1004, 1029, 1044, 1048, 1089, 1105, 1153, 1160, 1206, 1233, 1269, 1298, 1309, 1362, 1392, 1394, 1406, 1408, 1477, 1479, 1483, 1487, 1488, 1491, 1545, 1622, 1639, 1668, 1734, 1741, 3049, 3050, 3120, 3125, 3165, 3165, 3179, 3181, 3200, 3214, 3216, 3261
Zero-point energy: 6.037 eV
Entropy at 298.15 K (vibrations below 60 cm^-1 counted as 60): 491.9 J/(mol K)
Rotational constants (GHz): 0.830, 0.407, 0.276

28
CC(=O)c1ccc2cccc(C(C)=O)c2c1
C 0.7516 -0.9760 -3.2493
H -1.0744 1.0100 3.3627
H -1.2322 -0.2148 -3.5681
C 2.0040 0.8556 2.0086
C 0.0315 -0.2548 -0.9629
C 1.6720 0.4164 0.7050
O 1.6632 -1.2254 -4.0132
H -3.1958 1.0604 2.7795
H 3.1595 -0.4438 -2.2457
H -2.7535 -0.6391 2.9186
H -0.7092 -1.4891 -4.6979
C -0.6857 -1.1523 -3.6666
C -3.1047 0.1249 2.2275
H 3.7216 0.3532 0.0407
C -0.6983 0.4375 1.3436
H -0.9955 -0.4125 -1.2410
H 3.0456 1.0200 2.2512
O -2.6076 0.3228 -0.0729
H -4.0798 -0.1432 1.8341
H -1.1809 -1.8852 -3.0299
C 1.0277 1.0620 2.9451
C 2.6940 0.1814 -0.2514
C 1.0425 -0.4833 -1.8678
C 2.3925 -0.2577 -1.5084
C -0.3209 0.8400 2.6084
H 1.2821 1.3944 3.9411
C -2.1607 0.2933 1.0578
C 0.3116 0.2055 0.3508

## CC(=O)c1ccc2cccc(C(C)C)c2c1, C15H16O

Frequencies (harmonic, cm-1): 46, 70, 72, 121, 122, 170, 188, 209, 232, 248, 288, 309, 327, 334, 382, 436, 446, 473, 483, 519, 566, 576, 598, 608, 678, 690, 712, 767, 807, 844, 858, 878, 909, 921, 923, 937, 965, 979, 990, 1002, 1036, 1047, 1065, 1094, 1122, 1142, 1160, 1173, 1202, 1231, 1263, 1289, 1302, 1334, 1356, 1383, 1394, 1403, 1412, 1414, 1423, 1478, 1481, 1487, 1489, 1494, 1502, 1513, 1521, 1546, 1629, 1643, 1670, 1740, 3030, 3033, 3036, 3046, 3105, 3111, 3117, 3117, 3119, 3165, 3178, 3180, 3194, 3208, 3214, 3216
Zero-point energy: 7.327 eV
Entropy at 298.15 K (vibrations below 60 cm^-1 counted as 60): 499.8 J/(mol K)
Rotational constants (GHz): 0.801, 0.396, 0.276

32
CC(=O)c1ccc2cccc(C(C)C)c2c1
C -3.0020 -0.4695 -0.8009
H 4.1231 0.7017 0.1170
C -0.5287 0.5048 0.1646
H 1.9703 0.0345 -0.7221
H -0.8179 -3.8396 -3.0810
C 0.6739 2.1330 1.4763
H 3.0811 -1.4761 0.8806
C 2.1837 -0.9324 1.1774
H 1.3287 -1.6007 1.0865
C 3.2404 1.2247 0.4836
H 0.3239 -1.1230 -0.9711
C -0.5788 -3.0094 -2.4246
C -1.8591 -2.2965 -2.0634
C -1.7508 1.1364 0.5198
H 3.1346 2.1525 -0.0773
C -1.7911 -1.1078 -1.1637
C -2.9757 0.6221 0.0193
H -2.6685 2.7435 1.6285
C -0.5921 -0.6275 -0.6878
H 0.1104 -2.3320 -2.9282
H 3.4225 1.4747 1.5291
C -1.7319 2.2711 1.3641
H -0.0823 -3.3813 -1.5285
H -3.9285 -0.8676 -1.1880
C 2.0147 0.3315 0.3288
C -0.5413 2.7586 1.8293
C 0.7096 1.0232 0.6644
H -0.5220 3.6296 2.4694
O -2.9282 -2.6832 -2.4931
H 1.5946 2.5477 1.8597
H -3.8952 1.1177 0.3021
H 2.2826 -0.6609 2.2292

## CC(=O)c1ccc2cccc(C(N)=O)c2c1, C13H11NO2

Frequencies (harmonic, cm-1): 46, 58, 76, 117, 127, 169, 191, 218, 239, 313, 338, 347, 370, 393, 455, 470, 476, 509, 569, 574, 587, 598, 622, 675, 682, 711, 767, 771, 818, 860, 866, 882, 930, 942, 968, 994, 1004, 1026, 1048, 1080, 1103, 1104, 1159, 1173, 1217, 1235, 1293, 1299, 1352, 1379, 1393, 1408, 1414, 1477, 1480, 1488, 1493, 1544, 1621, 1627, 1638, 1670, 1741, 1749, 3049, 3120, 3166, 3179, 3181, 3189, 3207, 3214, 3239, 3599, 3736
Zero-point energy: 5.754 eV
Entropy at 298.15 K (vibrations below 60 cm^-1 counted as 60): 487.2 J/(mol K)
Rotational constants (GHz): 0.820, 0.414, 0.281

27
CC(=O)c1ccc2cccc(C(N)=O)c2c1
H -0.4579 0.0359 1.5694
C -0.8963 1.2508 -0.8253
H -1.0527 3.7877 -0.4333
H 0.5770 -0.4324 3.6245
C -1.6482 1.9445 0.2698
H 0.5326 -2.0339 4.3952
H -2.1302 3.8016 0.9125
C -0.0861 0.1080 -0.5483
H -0.7678 -1.5127 3.2958
C 1.0728 -2.0850 2.3462
H 2.2023 -2.9792 0.1087
C 0.0824 -0.4224 0.7571
C 0.8927 -1.5111 0.9779
H -1.6568 2.5582 -2.3237
C 1.5754 -2.1250 -0.1010
C 0.5988 -0.5146 -1.6250
H 1.9419 -2.1013 -2.1996
N -1.7056 3.3023 0.1516
C 1.4281 -1.6377 -1.3677
O 1.8244 -3.0240 2.5210
C 0.4454 -0.0129 -2.9393
C 0.3035 -1.4790 3.4916
H -0.4742 1.4480 -4.1897
C -1.0155 1.7124 -2.1175
O -2.2012 1.3554 1.1809
H 0.9647 -0.5085 -3.7487
C -0.3496 1.0751 -3.1833

## CC(=O)c1ccc2cccc(C)c2c1, C13H12O

Frequencies (harmonic, cm-1): 49, 78, 149, 155, 168, 184, 205, 270, 283, 324, 417, 420, 469, 471, 519, 529, 541, 583, 597, 671, 678, 722, 766, 797, 855, 866, 892, 906, 918, 966, 989, 996, 1002, 1047, 1063, 1079, 1086, 1106, 1159, 1186, 1229, 1257, 1297, 1303, 1362, 1392, 1409, 1414, 1420, 1478, 1480, 1485, 1488, 1494, 1512, 1545, 1631, 1644, 1672, 1740, 3034, 3047, 3096, 3119, 3130, 3165, 3175, 3178, 3183, 3202, 3206, 3214
Zero-point energy: 5.775 eV
Entropy at 298.15 K (vibrations below 60 cm^-1 counted as 60): 449.2 J/(mol K)
Rotational constants (GHz): 1.400, 0.474, 0.356

26
CC(=O)c1ccc2cccc(C)c2c1
C 0.5058 -1.2612 2.0107
C 2.7823 -0.4263 1.4205
H 0.0921 2.3123 -1.7884
C 3.6647 0.3820 0.5015
C -0.8372 -1.3659 1.7811
H 0.3860 0.8732 -2.7557
C 0.7555 0.1214 0.0438
C -2.8309 -0.8387 0.4212
H -3.0442 1.0203 -2.3972
C -0.6335 0.0290 -0.2211
H -3.4391 -1.4188 1.1022
H -1.4639 -1.9406 2.4505
C -0.3957 1.4802 -2.2976
H -4.4500 -0.3000 -0.8518
C 1.3204 -0.5073 1.1308
H -1.0147 1.8884 -3.0931
C -1.4413 -0.7298 0.6659
O 3.2510 -1.0036 2.3817
H 1.3766 0.6962 -0.6277
H 3.6341 -0.0199 -0.5112
H 0.9759 -1.7436 2.8549
H 4.6815 0.3433 0.8783
H 3.3288 1.4177 0.4571
C -2.5841 0.5371 -1.5453
C -1.2311 0.6716 -1.3472
C -3.3890 -0.2171 -0.6636

## CC(=O)c1ccc2cccc(CN)c2c1, C13H13NO

Frequencies (harmonic, cm-1): 48, 70, 98, 118, 151, 170, 193, 224, 251, 286, 320, 346, 418, 443, 466, 474, 517, 527, 578, 594, 611, 677, 686, 724, 766, 803, 848, 861, 870, 890, 911, 926, 966, 989, 993, 1001, 1039, 1048, 1082, 1093, 1113, 1158, 1175, 1188, 1230, 1256, 1290, 1300, 1309, 1374, 1394, 1407, 1417, 1433, 1479, 1481, 1488, 1494, 1525, 1544, 1631, 1643, 1655, 1673, 1739, 3005, 3047, 3055, 3119, 3165, 3172, 3177, 3180, 3201, 3213, 3225, 3497, 3585
Zero-point energy: 6.268 eV
Entropy at 298.15 K (vibrations below 60 cm^-1 counted as 60): 474.2 J/(mol K)
Rotational constants (GHz): 0.970, 0.459, 0.319

28
CC(=O)c1ccc2cccc(CN)c2c1
C 0.1163 -0.2345 1.9533
H 3.8450 0.3946 -1.0721
C -2.2800 -0.4857 2.8788
H 2.9971 0.4348 -3.3888
H -2.5120 -1.3657 2.2788
H -2.7856 -0.5546 3.8362
C -0.3642 -0.2056 0.6646
H -1.4239 -0.2728 0.4736
C 2.3692 0.0727 1.1505
H -1.7899 -1.1259 -1.6256
C 0.5097 -0.0420 -0.4394
C 2.3162 0.3016 -2.5600
H -1.8894 1.7737 -1.9777
H 1.8523 -0.1217 3.2182
H -1.5232 -0.3517 -3.1803
C 0.0356 -0.0282 -1.7860
C 1.5058 -0.0962 2.1955
C 2.7885 0.2800 -1.2753
N -2.2234 0.9041 -1.5821
H -3.1881 0.8022 -1.8693
C -1.4252 -0.2118 -2.0994
H -2.6351 0.3872 2.3317
C 0.9357 0.1434 -2.8102
H 3.4308 0.1850 1.3279
O -0.3445 -0.4447 4.2526
C 1.8982 0.1056 -0.1884
C -0.7945 -0.3936 3.1246
H 0.5785 0.1497 -3.8321